Enthalpies of isomers of C8H12N8O4, computed (isolated molecules, 298.15 K, machine-learned potential, ±0.9 kcal/mol):

isomer: ΔH relative to the lowest isomer listed (kcal/mol)
CN(C)c1nncnc1C[C@@](O)(NO)Oc1nnno1: 0.0
CCO[C@@H](Oc1[nH]nnc1[N+](=O)[O-])c1nc[nH]c1NN: 9.1